Calculated bond dissociation enthalpies (isolated molecules, 298.15 K, from a machine-learned potential, ±0.5 kcal/mol):

**CN(C)c1cnccc1Br**

bond  radicals formed                            bond dissociation enthalpy (kcal/mol)
C-N   methyl radical ([CH3]) + C[N]c1cnccc1Br    69.9
C-N   C[N]C + Brc1[c]cncc1                       94.4
C-Br  CN(C)c1[c]ccnc1 + bromine atom ([Br])      78.3
C-H   [CH2]N(C)c1cnccc1Br + hydrogen atom ([H])  92.0
C-H   CN(C)c1[c]nccc1Br + hydrogen atom ([H])    105.4
C-H   CN(C)c1cn[c]cc1Br + hydrogen atom ([H])    108.0
C-H   CN(C)c1cnc[c]c1Br + hydrogen atom ([H])    113.5

**CN(C)c1cnccc1C(=O)O**

bond  radicals formed                                bond dissociation enthalpy (kcal/mol)
C-N   methyl radical ([CH3]) + C[N]c1cnccc1C(=O)O    67.9
C-N   C[N]C + O=C(O)c1[c]cncc1                       95.7
C-C   CN(C)c1[c]ccnc1 + O=[C]O                       103.1
C-O   CN(C)c1cnccc1[C]=O + hydroxyl radical ([OH])   110.7
C-H   [CH2]N(C)c1cnccc1C(=O)O + hydrogen atom ([H])  94.0
C-H   CN(C)c1[c]nccc1C(=O)O + hydrogen atom ([H])    105.6
C-H   CN(C)c1cn[c]cc1C(=O)O + hydrogen atom ([H])    108.6
C-H   CN(C)c1cnc[c]c1C(=O)O + hydrogen atom ([H])    115.6
O-H   CN(C)c1cnccc1C([O])=O + hydrogen atom ([H])    104.8

**CN(C)c1cnccc1C(C)(C)C**

bond  radicals formed                                  bond dissociation enthalpy (kcal/mol)
C-N   methyl radical ([CH3]) + C[N]c1cnccc1C(C)(C)C    67.2
C-N   C[N]C + CC(C)(C)c1[c]cncc1                       88.8
C-C   CN(C)c1[c]ccnc1 + tert-butyl radical (C[C](C)C)  92.7
C-C   C[C](C)c1ccncc1N(C)C + methyl radical ([CH3])    75.0
C-H   [CH2]N(C)c1cnccc1C(C)(C)C + hydrogen atom ([H])  92.2
C-H   CN(C)c1[c]nccc1C(C)(C)C + hydrogen atom ([H])    105.4
C-H   CN(C)c1cn[c]cc1C(C)(C)C + hydrogen atom ([H])    107.7
C-H   CN(C)c1cnc[c]c1C(C)(C)C + hydrogen atom ([H])    110.7
C-H   [CH2]C(C)(C)c1ccncc1N(C)C + hydrogen atom ([H])  101.5

**CN(C)c1cnccc1C(F)(F)F**

bond  radicals formed                                  bond dissociation enthalpy (kcal/mol)
C-N   methyl radical ([CH3]) + C[N]c1cnccc1C(F)(F)F    69.2
C-N   C[N]C + FC(F)(F)c1[c]cncc1                       92.7
C-C   CN(C)c1[c]ccnc1 + F[C](F)F                       103.6
C-F   CN(C)c1cnccc1[C](F)F + fluorine atom ([F])       117.3
C-H   [CH2]N(C)c1cnccc1C(F)(F)F + hydrogen atom ([H])  92.2
C-H   CN(C)c1[c]nccc1C(F)(F)F + hydrogen atom ([H])    105.8
C-H   CN(C)c1cn[c]cc1C(F)(F)F + hydrogen atom ([H])    108.3
C-H   CN(C)c1cnc[c]c1C(F)(F)F + hydrogen atom ([H])    113.9

**CN(C)c1cnccc1C(N)=O**

bond  radicals formed                                bond dissociation enthalpy (kcal/mol)
C-N   methyl radical ([CH3]) + C[N]c1cnccc1C(N)=O    67.6
C-N   C[N]C + NC(=O)c1[c]cncc1                       93.7
C-C   CN(C)c1[c]ccnc1 + N[C]=O                       98.4
C-N   CN(C)c1cnccc1[C]=O + amino radical ([NH2])     100.8
C-H   [CH2]N(C)c1cnccc1C(N)=O + hydrogen atom ([H])  93.0
C-H   CN(C)c1[c]nccc1C(N)=O + hydrogen atom ([H])    105.2
C-H   CN(C)c1cn[c]cc1C(N)=O + hydrogen atom ([H])    108.4
C-H   CN(C)c1cnc[c]c1C(N)=O + hydrogen atom ([H])    115.1
N-H   CN(C)c1cnccc1C([NH])=O + hydrogen atom ([H])   113.7

**CN(C)c1cnccc1C1CC1**

bond  radicals formed                               bond dissociation enthalpy (kcal/mol)
C-N   methyl radical ([CH3]) + C[N]c1cnccc1C1CC1    68.3
C-N   C[N]C + [c]1cnccc1C1CC1                       92.5
C-C   CN(C)c1[c]ccnc1 + [CH]1CC1                    110.1
C-H   [CH2]N(C)c1cnccc1C1CC1 + hydrogen atom ([H])  91.9
C-H   CN(C)c1[c]nccc1C1CC1 + hydrogen atom ([H])    105.5
C-H   CN(C)c1cn[c]cc1C1CC1 + hydrogen atom ([H])    107.7
C-H   CN(C)c1cnc[c]c1C1CC1 + hydrogen atom ([H])    111.6
C-H   CN(C)c1cnccc1[C]1CC1 + hydrogen atom ([H])    97.6
C-H   CN(C)c1cnccc1C1[CH]C1 + hydrogen atom ([H])   108.4